## Calculated enthalpies of homolysis of N#CC1CC1CO (isolated molecules, 298.15 K, ±0.4 kcal/mol)

bond	radicals formed	enthalpy of homolysis (kcal/mol)
C-C	[C]#N + OCC1[CH]C1	130.4
C-H	N#CC1[CH]C1CO + [H] (hydrogen atom)	110.5
C-H	N#CC1C[C]1CO + [H] (hydrogen atom)	107.8
O-H	N#CC1CC1C[O] + [H] (hydrogen atom)	105.5
C-H	N#C[C]1CC1CO + [H] (hydrogen atom)	103.8
C-C	N#CC1[CH]C1 + [CH2]O	97.4
C-H	N#CC1CC1[CH]O + [H] (hydrogen atom)	93.5
C-O	[CH2]C1CC1C#N + [OH] (hydroxyl radical)	92.5